# Conformers (calculated, gas phase, atoms numbered as in the SMILES, hydrogens last, machine-learned potential, ±0.004 eV)

## CC[C@H](C=O)/C=C/S

| conformer | shape | energy above the lowest (eV) |
| --- | --- | --- |
| 1 | C1-C2-C3-C4 -173°; C2-C3-C4-O5 -7°; C2-C3-C6-C7 -126°; C6-C7-S8-H18 3° | 0.000 |
| 2 | C1-C2-C3-C4 -67°; C2-C3-C4-O5 -16°; C2-C3-C6-C7 -126°; C6-C7-S8-H18 3° | 0.008 |
| 3 | C1-C2-C3-C4 -174°; C2-C3-C4-O5 -5°; C2-C3-C6-C7 -132°; C6-C7-S8-H18 -152° | 0.008 |
| 4 | C1-C2-C3-C4 -69°; C2-C3-C4-O5 -14°; C2-C3-C6-C7 -132°; C6-C7-S8-H18 -152° | 0.016 |
| 5 | C1-C2-C3-C4 68°; C2-C3-C4-O5 -118°; C2-C3-C6-C7 -105°; C6-C7-S8-H18 1° | 0.050 |

## CC[C@H](C=O)/C=C\S

| conformer | shape | energy above the lowest (eV) |
| --- | --- | --- |
| 1 | C1-C2-C3-C4 -64°; C2-C3-C4-O5 134°; C2-C3-C6-C7 -162°; C6-C7-S8-H18 -17° | 0.000 |
| 2 | C1-C2-C3-C4 -175°; C2-C3-C4-O5 134°; C2-C3-C6-C7 -161°; C6-C7-S8-H18 -18° | 0.012 |
| 3 | C1-C2-C3-C4 -70°; C2-C3-C4-O5 -11°; C2-C3-C6-C7 -140°; C6-C7-S8-H18 163° | 0.024 |
| 4 | C1-C2-C3-C4 -169°; C2-C3-C4-O5 -115°; C2-C3-C6-C7 -101°; C6-C7-S8-H18 -155° | 0.031 |
| 5 | C1-C2-C3-C4 66°; C2-C3-C4-O5 -123°; C2-C3-C6-C7 -81°; C6-C7-S8-H18 -160° | 0.039 |

## C=C[C@H]1CCC[C@H]1ON=O

| conformer | shape | energy above the lowest (eV) |
| --- | --- | --- |
| 1 | C1-C2-C3-C4 121°; C6-C7-O8-N9 -139°; C7-O8-N9-O10 -177° | 0.000 |
| 2 | C1-C2-C3-C4 122°; C6-C7-O8-N9 -93°; C7-O8-N9-O10 178° | 0.006 |
| 3 | C1-C2-C3-C4 3°; C6-C7-O8-N9 -153°; C7-O8-N9-O10 -177° | 0.020 |
| 4 | C1-C2-C3-C4 124°; C6-C7-O8-N9 -160°; C7-O8-N9-O10 -178° | 0.077 |

## N#Cc1cccc2cc(C[C@H](Cc3ccccc3)C(=O)O)ccc12

| conformer | shape | energy above the lowest (eV) |
| --- | --- | --- |
| 1 | C8-C9-C10-C11 -98°; C9-C10-C11-C12 -179°; C10-C11-C12-C13 179°; C11-C12-C13-C14 97°; C10-C11-C19-O20 59° | 0.000 |
| 2 | C8-C9-C10-C11 121°; C9-C10-C11-C12 -61°; C10-C11-C12-C13 -57°; C11-C12-C13-C14 -72°; C10-C11-C19-O20 5° | 0.040 |
| 3 | C8-C9-C10-C11 -98°; C9-C10-C11-C12 -165°; C10-C11-C12-C13 -59°; C11-C12-C13-C14 -85°; C10-C11-C19-O20 17° | 0.042 |
| 4 | C8-C9-C10-C11 -102°; C9-C10-C11-C12 58°; C10-C11-C12-C13 57°; C11-C12-C13-C14 50°; C10-C11-C19-O20 -50° | 0.064 |

## O=Cc1nncn1/C=N\O

| conformer | shape | energy above the lowest (eV) |
| --- | --- | --- |
| 1 | O1-C2-C3-N4 180°; C6-N7-C8-N9 0°; C8-N9-O10-H14 180° | 0.000 |
| 2 | O1-C2-C3-N4 -168°; C6-N7-C8-N9 -117°; C8-N9-O10-H14 -178° | 0.190 |

## CCO[C@H](Cl)Nc1nnns1

| conformer | shape | energy above the lowest (eV) |
| --- | --- | --- |
| 1 | C1-C2-O3-C4 -174°; C2-O3-C4-Cl5 -68°; O3-C4-N6-C7 -165°; C4-N6-C7-N8 18° | 0.000 |
| 2 | C1-C2-O3-C4 177°; C2-O3-C4-Cl5 63°; O3-C4-N6-C7 -61°; C4-N6-C7-N8 -157° | 0.008 |
| 3 | C1-C2-O3-C4 -177°; C2-O3-C4-Cl5 65°; O3-C4-N6-C7 -62°; C4-N6-C7-N8 -160° | 0.008 |
| 4 | C1-C2-O3-C4 -175°; C2-O3-C4-Cl5 -77°; O3-C4-N6-C7 -65°; C4-N6-C7-N8 -156° | 0.037 |